Bond strengths, calculated (isolated molecules, 298.15 K, machine-learned potential, ±2 kJ/mol)

NCC1COC(C(F)(F)F)C1

bond	radicals formed	bond dissociation enthalpy (kJ/mol)
C-N	[NH2] (amino radical) + [CH2]C1COC(C(F)(F)F)C1	361
C-C	[CH2]N + FC(F)(F)C1C[CH]CO1	343
C-C	NCC1C[CH]OC1 + F[C](F)F	399
C-F	NCC1COC([C](F)F)C1 + [F] (fluorine atom)	534
N-H	[NH]CC1COC(C(F)(F)F)C1 + [H] (hydrogen atom)	419
C-H	N[CH]C1COC(C(F)(F)F)C1 + [H] (hydrogen atom)	383
C-H	NC[C]1COC(C(F)(F)F)C1 + [H] (hydrogen atom)	410
C-H	NCC1[CH]OC(C(F)(F)F)C1 + [H] (hydrogen atom)	397
C-H	NCC1CO[C](C(F)(F)F)C1 + [H] (hydrogen atom)	395
C-H	NCC1[CH]C(C(F)(F)F)OC1 + [H] (hydrogen atom)	419

NCC1COC(C(N)=O)C1

bond	radicals formed	bond dissociation enthalpy (kJ/mol)
C-N	[NH2] (amino radical) + [CH2]C1COC(C(N)=O)C1	359
C-C	[CH2]N + NC(=O)C1C[CH]CO1	340
C-C	NCC1C[CH]OC1 + N[C]=O	355
C-N	NCC1COC([C]=O)C1 + [NH2] (amino radical)	425
N-H	[NH]CC1COC(C(N)=O)C1 + [H] (hydrogen atom)	418
C-H	N[CH]C1COC(C(N)=O)C1 + [H] (hydrogen atom)	385
C-H	NC[C]1COC(C(N)=O)C1 + [H] (hydrogen atom)	409
C-H	NCC1[CH]OC(C(N)=O)C1 + [H] (hydrogen atom)	396
C-H	NCC1CO[C](C(N)=O)C1 + [H] (hydrogen atom)	359
N-H	[NH]C(=O)C1CC(CN)CO1 + [H] (hydrogen atom)	482
C-H	NCC1[CH]C(C(N)=O)OC1 + [H] (hydrogen atom)	415